Computed positions (Å), relaxed positions (Å), forces (kcal/mol/Å, ±0.2) and work on the way back, half of force times distance (kcal/mol), distorted molecules. Atoms in the order of the SMILES, hydrogens last

COOC[SiH3]:

13
positions, relaxed positions, forces, work
C -1.153 -0.450 -2.115 -1.168 -0.441 -2.127 3.0 39.7 24.2 0.0
O -0.655 -1.221 -1.049 -0.660 -1.221 -1.066 0.3 -2.4 6.7 -0.1
O 0.368 -0.386 -0.410 0.375 -0.390 -0.451 13.8 2.1 -23.5 0.5
C 0.029 -0.225 0.937 0.010 -0.240 0.905 -30.1 -27.5 -14.5 0.7
Si 1.309 0.802 1.738 1.350 0.807 1.720 51.3 9.6 -6.7 1.1
H -1.904 -1.011 -2.593 -1.925 -1.065 -2.597 -22.2 -21.0 -8.2 0.8
H -0.397 -0.222 -2.843 -0.385 -0.205 -2.847 12.6 3.2 -5.2 0.1
H -1.598 0.504 -1.729 -1.623 0.479 -1.757 8.0 -16.7 -8.2 0.2
H -0.941 0.248 0.979 -0.962 0.256 0.992 -11.0 10.0 6.6 0.2
H -0.121 -1.223 1.359 -0.062 -1.217 1.392 6.5 1.8 9.8 0.4
H 1.444 2.140 1.064 1.423 2.127 1.069 -5.0 -10.3 5.9 0.1
H 0.955 0.963 3.136 0.969 0.975 3.136 -3.0 1.6 9.4 0.0
H 2.694 0.125 1.617 2.657 0.134 1.634 -24.1 9.9 3.8 0.5

Sum of the work: 4.7 kcal/mol. Energy above the relaxed shape: 4.7 kcal/mol

CC[C@H]1C[C@H]1CO:

19
positions, relaxed positions, forces, work
C 2.528 0.009 -0.153 2.473 -0.125 -0.292 -8.6 -126.7 -33.3 11.0
C 1.085 0.119 -0.579 1.024 0.229 -0.603 -70.0 139.1 -13.8 10.0
C 0.038 -0.749 0.119 0.071 -0.798 -0.045 298.3 -179.2 -395.4 41.7
C -0.384 -0.599 1.267 -0.356 -0.722 1.395 -18.6 -51.6 471.5 33.1
C -1.258 -0.565 0.233 -1.363 -0.483 0.302 -284.5 136.3 -66.8 18.2
C -1.952 1.022 -0.086 -1.922 0.892 0.093 51.9 -93.2 314.3 35.0
O -2.220 1.162 -1.232 -2.279 1.132 -1.262 -49.8 18.8 -340.2 6.3
H 2.670 -0.148 0.955 2.628 -0.195 0.784 -6.1 -0.5 -29.9 2.7
H 2.753 -1.111 -0.831 2.735 -1.090 -0.728 4.8 64.3 57.2 3.6
H 3.254 0.672 -0.536 3.159 0.621 -0.690 6.1 24.2 -10.7 -0.1
H 0.676 1.175 -0.182 0.795 1.213 -0.190 25.7 -33.2 -12.2 0.9
H 0.852 0.418 -1.762 0.896 0.305 -1.686 22.8 -39.9 62.8 5.1
H 0.332 -1.940 -0.442 0.233 -1.798 -0.427 -15.9 61.9 47.5 5.5
H 0.140 0.124 1.989 -0.028 0.145 1.952 -38.1 0.3 -31.3 3.8
H -0.535 -1.576 2.089 -0.426 -1.631 1.972 15.3 53.5 -55.7 2.6
H -2.183 -1.179 0.015 -2.071 -1.279 0.116 43.1 -0.1 11.6 3.0
H -3.042 0.975 0.698 -2.841 1.016 0.663 73.2 10.3 -51.2 8.5
H -1.220 1.767 0.270 -1.215 1.649 0.445 -6.9 -2.3 21.5 2.0
H -1.511 0.887 -1.934 -1.514 0.920 -1.800 -42.8 17.9 54.1 4.0

Sum of the work: 197.0 kcal/mol. Energy above the relaxed shape: 197.5 kcal/mol

C=CO[C@H](/C=C\CC(=O)O)N(C)C:

28
positions, relaxed positions, forces, work
C 3.302 0.524 -0.345 3.314 0.515 -0.272 28.7 59.1 100.3 3.6
C 2.771 -0.251 -1.220 2.744 -0.267 -1.189 -86.2 -35.6 -13.6 1.2
O 1.443 -0.740 -1.311 1.464 -0.715 -1.278 21.6 34.2 28.1 1.1
C 0.563 -0.346 -0.227 0.527 -0.402 -0.243 -70.6 -94.5 -48.4 4.3
C -0.182 -1.683 0.146 -0.159 -1.686 0.127 0.2 10.9 41.7 -0.4
C -0.849 -1.925 1.329 -0.862 -1.849 1.249 72.1 146.7 -76.2 8.2
C -1.086 -0.752 2.263 -1.092 -0.794 2.293 -17.9 -39.4 39.6 1.5
C -2.530 -0.103 2.150 -2.462 -0.141 2.137 217.7 18.7 -191.6 8.3
O -3.314 -0.229 2.910 -3.357 -0.310 2.919 -186.2 -20.1 164.4 5.6
O -2.625 0.616 0.976 -2.602 0.635 1.060 -36.8 -4.6 34.7 1.0
N -0.497 0.580 -0.623 -0.427 0.606 -0.659 98.5 68.7 48.7 3.5
C -1.091 0.286 -1.791 -1.170 0.221 -1.861 -130.1 -78.3 -119.7 11.9
C 0.166 1.902 -0.866 0.190 1.917 -0.839 13.0 47.3 39.7 1.0
H 4.377 0.732 -0.400 4.362 0.738 -0.388 -12.8 -2.5 -4.9 0.1
H 2.834 0.944 0.645 2.804 0.942 0.576 15.2 -20.5 -53.6 1.6
H 3.268 -0.669 -2.014 3.316 -0.653 -2.021 30.5 -15.5 -38.5 0.7
H 1.072 -0.059 0.611 1.063 -0.003 0.617 30.6 31.0 40.5 0.9
H -0.085 -2.446 -0.584 -0.052 -2.501 -0.576 2.0 -14.7 -12.0 0.4
H -1.349 -2.762 1.421 -1.337 -2.806 1.428 -53.5 -95.4 19.3 1.8
H -0.329 0.024 2.202 -0.330 -0.013 2.230 0.9 -1.1 -3.0 0.0
H -1.046 -1.237 3.277 -1.062 -1.230 3.287 -1.4 22.8 -12.9 0.0
H -1.806 0.569 0.465 -1.774 0.636 0.515 17.0 -1.0 -5.6 0.1
H -1.683 -0.734 -1.770 -1.649 -0.743 -1.702 24.7 37.4 10.7 0.6
H -1.976 0.994 -2.063 -1.944 0.963 -2.041 41.5 -18.0 14.4 1.1
H -0.493 0.113 -2.712 -0.520 0.160 -2.738 5.5 16.2 15.2 0.1
H 0.749 2.217 0.089 0.701 2.211 0.076 -25.1 -11.8 -33.4 0.9
H 0.945 1.920 -1.681 0.910 1.926 -1.662 -23.8 -8.9 12.2 0.5
H -0.616 2.720 -1.056 -0.592 2.646 -1.047 24.6 -31.2 4.0 1.5

Sum of the work: 61.0 kcal/mol. Energy above the relaxed shape: 59.4 kcal/mol